## Dissociation curves of Clc1ccco1 and S (hydrogen sulfide), C···S, calculated (gas phase, molecules kept rigid in the shapes that they have in contact, zero with the same shapes far apart, ±0.004 eV)

distance (Å)	energy (eV)
3.32	-0.049
3.52	-0.106
3.72	-0.118
3.92	-0.111
4.12	-0.096
4.42	-0.073
4.72	-0.054
5.22	-0.032
5.72	-0.019
6.72	-0.008
7.72	-0.004
9.72	-0.001